Effects of one substituent (calculated, isolated molecules, 298.15 K, ±0.03 eV)

Bond dissociation enthalpy

{"substituent": "vinyl", "molecule": "C=CCOCF", "product": "[CH2]C=C + [O]CF", "bond_dissociation_enthalpy_ev": 2.980}
{"substituent": "ethynyl", "molecule": "C#CCOCF", "product": "C#C[CH2] + [O]CF", "bond_dissociation_enthalpy_ev": 3.049}
{"substituent": "propynyl", "molecule": "CC#CCOCF", "product": "[CH2]C#CC + [O]CF", "bond_dissociation_enthalpy_ev": 3.063}
{"substituent": "isopropenyl", "molecule": "C=C(C)COCF", "product": "[CH2]C(=C)C + [O]CF", "bond_dissociation_enthalpy_ev": 3.068}
{"substituent": "phenyl", "molecule": "FCOCc1ccccc1", "product": "[O]CF + [CH2]c1ccccc1", "bond_dissociation_enthalpy_ev": 3.096}
{"substituent": "cyano", "molecule": "N#CCOCF", "product": "[CH2]C#N + [O]CF", "bond_dissociation_enthalpy_ev": 3.143}
{"substituent": "formyl", "molecule": "O=CCOCF", "product": "[CH2]C=O + [O]CF", "bond_dissociation_enthalpy_ev": 3.230}
{"substituent": "acetyl", "molecule": "CC(=O)COCF", "product": "[CH2]C(C)=O + [O]CF", "bond_dissociation_enthalpy_ev": 3.310}
{"substituent": "methylthio", "molecule": "CSCOCF", "product": "[CH2]SC + [O]CF", "bond_dissociation_enthalpy_ev": 3.354}
{"substituent": "carboxy", "molecule": "O=C(O)COCF", "product": "[CH2]C(=O)O + [O]CF", "bond_dissociation_enthalpy_ev": 3.360}
{"substituent": "methoxycarbonyl", "molecule": "COC(=O)COCF", "product": "[CH2]C(=O)OC + [O]CF", "bond_dissociation_enthalpy_ev": 3.371}
{"substituent": "mercapto", "molecule": "FCOCS", "product": "[O]CF + [CH2]S", "bond_dissociation_enthalpy_ev": 3.392}
{"substituent": "dimethylamino", "molecule": "CN(C)COCF", "product": "[CH2]N(C)C + [O]CF", "bond_dissociation_enthalpy_ev": 3.451}
{"substituent": "acetamido", "molecule": "CC(=O)NCOCF", "product": "[CH2]NC(C)=O + [O]CF", "bond_dissociation_enthalpy_ev": 3.489}
{"substituent": "carbamoyl", "molecule": "NC(=O)COCF", "product": "[CH2]C(N)=O + [O]CF", "bond_dissociation_enthalpy_ev": 3.493}
{"substituent": "cyclopropyl", "molecule": "FCOCC1CC1", "product": "[O]CF + [CH2]C1CC1", "bond_dissociation_enthalpy_ev": 3.540}
{"substituent": "H", "molecule": "COCF", "product": "[CH3] + [O]CF", "bond_dissociation_enthalpy_ev": 3.566}
{"substituent": "amino", "molecule": "NCOCF", "product": "[CH2]N + [O]CF", "bond_dissociation_enthalpy_ev": 3.582}
{"substituent": "trifluoromethyl", "molecule": "FCOCC(F)(F)F", "product": "[O]CF + [CH2]C(F)(F)F", "bond_dissociation_enthalpy_ev": 3.592}
{"substituent": "nitro", "molecule": "O=[N+]([O-])COCF", "product": "[CH2][N+](=O)[O-] + [O]CF", "bond_dissociation_enthalpy_ev": 3.611}
{"substituent": "chloro", "molecule": "FCOCCl", "product": "[O]CF + [CH2]Cl", "bond_dissociation_enthalpy_ev": 3.611}
{"substituent": "bromo", "molecule": "FCOCBr", "product": "[O]CF + [CH2]Br", "bond_dissociation_enthalpy_ev": 3.637}
{"substituent": "fluoromethyl", "molecule": "FCCOCF", "product": "[CH2]CF + [O]CF", "bond_dissociation_enthalpy_ev": 3.644}
{"substituent": "methylsulfonyl", "molecule": "CS(=O)(=O)COCF", "product": "[CH2]S(C)(=O)=O + [O]CF", "bond_dissociation_enthalpy_ev": 3.650}
{"substituent": "methyl", "molecule": "CCOCF", "product": "[CH2]C + [O]CF", "bond_dissociation_enthalpy_ev": 3.659}
{"substituent": "ethyl", "molecule": "CCCOCF", "product": "[CH2]CC + [O]CF", "bond_dissociation_enthalpy_ev": 3.668}
{"substituent": "isopropyl", "molecule": "CC(C)COCF", "product": "[CH2]C(C)C + [O]CF", "bond_dissociation_enthalpy_ev": 3.683}
{"substituent": "benzyl", "molecule": "FCOCCc1ccccc1", "product": "[O]CF + [CH2]Cc1ccccc1", "bond_dissociation_enthalpy_ev": 3.685}
{"substituent": "tert-butyl", "molecule": "CC(C)(C)COCF", "product": "[CH2]C(C)(C)C + [O]CF", "bond_dissociation_enthalpy_ev": 3.709}
{"substituent": "aminomethyl", "molecule": "NCCOCF", "product": "[CH2]CN + [O]CF", "bond_dissociation_enthalpy_ev": 3.713}
{"substituent": "hydroxymethyl", "molecule": "OCCOCF", "product": "[CH2]CO + [O]CF", "bond_dissociation_enthalpy_ev": 3.716}
{"substituent": "methoxy", "molecule": "COCOCF", "product": "[CH2]OC + [O]CF", "bond_dissociation_enthalpy_ev": 3.754}
{"substituent": "acetoxy", "molecule": "CC(=O)OCOCF", "product": "[CH2]OC(C)=O + [O]CF", "bond_dissociation_enthalpy_ev": 3.757}
{"substituent": "hydroxy", "molecule": "OCOCF", "product": "[CH2]O + [O]CF", "bond_dissociation_enthalpy_ev": 3.783}
{"substituent": "fluoro", "molecule": "FCOCF", "product": "[CH2]F + [O]CF", "bond_dissociation_enthalpy_ev": 3.950}

Deprotonation enthalpy

{"substituent": "dihydroxyboryl", "molecule": "O=C(CCC(=O)C(F)F)B(O)O", "product": "O=C(C[CH-]C(=O)C(F)F)B(O)O", "deprotonation_enthalpy_ev": 14.112}
{"substituent": "carbamoyl", "molecule": "NC(=O)C(=O)CCC(=O)C(F)F", "product": "NC(=O)C(=O)C[CH-]C(=O)C(F)F", "deprotonation_enthalpy_ev": 14.498}
{"substituent": "4-chlorophenyl", "molecule": "O=C(CCC(=O)C(F)F)c1ccc(Cl)cc1", "product": "O=C(C[CH-]C(=O)C(F)F)c1ccc(Cl)cc1", "deprotonation_enthalpy_ev": 14.624}
{"substituent": "acetoxy", "molecule": "CC(=O)OC(=O)CCC(=O)C(F)F", "product": "CC(=O)OC(=O)C[CH-]C(=O)C(F)F", "deprotonation_enthalpy_ev": 14.682}
{"substituent": "acetyl", "molecule": "CC(=O)C(=O)CCC(=O)C(F)F", "product": "CC(=O)C(=O)C[CH-]C(=O)C(F)F", "deprotonation_enthalpy_ev": 14.683}
{"substituent": "H", "molecule": "O=CCCC(=O)C(F)F", "product": "O=CC[CH-]C(=O)C(F)F", "deprotonation_enthalpy_ev": 14.882}

Proton affinity

{"substituent": "nitro", "molecule": "C=Cc1ccc2ccc([N+](=O)[O-])cc2n1", "product": "C=Cc1ccc2ccc([N+](=O)[O-])cc2[nH+]1", "proton_affinity_ev": 9.595}
{"substituent": "cyano", "molecule": "C=Cc1ccc2ccc(C#N)cc2n1", "product": "C=Cc1ccc2ccc(C#N)cc2[nH+]1", "proton_affinity_ev": 9.615}
{"substituent": "trifluoromethyl", "molecule": "C=Cc1ccc2ccc(C(F)(F)F)cc2n1", "product": "C=Cc1ccc2ccc(C(F)(F)F)cc2[nH+]1", "proton_affinity_ev": 9.727}
{"substituent": "methylsulfonyl", "molecule": "C=Cc1ccc2ccc(S(C)(=O)=O)cc2n1", "product": "C=Cc1ccc2ccc(S(C)(=O)=O)cc2[nH+]1", "proton_affinity_ev": 9.737}
{"substituent": "formyl", "molecule": "C=Cc1ccc2ccc(C=O)cc2n1", "product": "C=Cc1ccc2ccc(C=O)cc2[nH+]1", "proton_affinity_ev": 9.779}
{"substituent": "carboxy", "molecule": "C=Cc1ccc2ccc(C(=O)O)cc2n1", "product": "C=Cc1ccc2ccc(C(=O)O)cc2[nH+]1", "proton_affinity_ev": 9.859}
{"substituent": "chloro", "molecule": "C=Cc1ccc2ccc(Cl)cc2n1", "product": "C=Cc1ccc2ccc(Cl)cc2[nH+]1", "proton_affinity_ev": 9.873}
{"substituent": "fluoro", "molecule": "C=Cc1ccc2ccc(F)cc2n1", "product": "C=Cc1ccc2ccc(F)cc2[nH+]1", "proton_affinity_ev": 9.874}
{"substituent": "bromo", "molecule": "C=Cc1ccc2ccc(Br)cc2n1", "product": "C=Cc1ccc2ccc(Br)cc2[nH+]1", "proton_affinity_ev": 9.876}
{"substituent": "acetyl", "molecule": "C=Cc1ccc2ccc(C(C)=O)cc2n1", "product": "C=Cc1ccc2ccc(C(C)=O)cc2[nH+]1", "proton_affinity_ev": 9.886}
{"substituent": "carbamoyl", "molecule": "C=Cc1ccc2ccc(C(N)=O)cc2n1", "product": "C=Cc1ccc2ccc(C(N)=O)cc2[nH+]1", "proton_affinity_ev": 9.910}
{"substituent": "methoxycarbonyl", "molecule": "C=Cc1ccc2ccc(C(=O)OC)cc2n1", "product": "C=Cc1ccc2ccc(C(=O)OC)cc2[nH+]1", "proton_affinity_ev": 9.915}
{"substituent": "ethynyl", "molecule": "C#Cc1ccc2ccc(C=C)nc2c1", "product": "C#Cc1ccc2ccc(C=C)[nH+]c2c1", "proton_affinity_ev": 9.963}
{"substituent": "H", "molecule": "C=Cc1ccc2ccccc2n1", "product": "C=Cc1ccc2ccccc2[nH+]1", "proton_affinity_ev": 10.005}
{"substituent": "mercapto", "molecule": "C=Cc1ccc2ccc(S)cc2n1", "product": "C=Cc1ccc2ccc(S)cc2[nH+]1", "proton_affinity_ev": 10.010}
{"substituent": "hydroxy", "molecule": "C=Cc1ccc2ccc(O)cc2n1", "product": "C=Cc1ccc2ccc(O)cc2[nH+]1", "proton_affinity_ev": 10.054}
{"substituent": "acetoxy", "molecule": "C=Cc1ccc2ccc(OC(C)=O)cc2n1", "product": "C=Cc1ccc2ccc(OC(C)=O)cc2[nH+]1", "proton_affinity_ev": 10.063}
{"substituent": "vinyl", "molecule": "C=Cc1ccc2ccc(C=C)nc2c1", "product": "C=Cc1ccc2ccc(C=C)[nH+]c2c1", "proton_affinity_ev": 10.071}
{"substituent": "methyl", "molecule": "C=Cc1ccc2ccc(C)cc2n1", "product": "C=Cc1ccc2ccc(C)cc2[nH+]1", "proton_affinity_ev": 10.106}
{"substituent": "methylthio", "molecule": "C=Cc1ccc2ccc(SC)cc2n1", "product": "C=Cc1ccc2ccc(SC)cc2[nH+]1", "proton_affinity_ev": 10.109}
{"substituent": "phenyl", "molecule": "C=Cc1ccc2ccc(-c3ccccc3)cc2n1", "product": "C=Cc1ccc2ccc(-c3ccccc3)cc2[nH+]1", "proton_affinity_ev": 10.122}
{"substituent": "ethyl", "molecule": "C=Cc1ccc2ccc(CC)cc2n1", "product": "C=Cc1ccc2ccc(CC)cc2[nH+]1", "proton_affinity_ev": 10.125}
{"substituent": "isopropyl", "molecule": "C=Cc1ccc2ccc(C(C)C)cc2n1", "product": "C=Cc1ccc2ccc(C(C)C)cc2[nH+]1", "proton_affinity_ev": 10.140}
{"substituent": "methoxy", "molecule": "C=Cc1ccc2ccc(OC)cc2n1", "product": "C=Cc1ccc2ccc(OC)cc2[nH+]1", "proton_affinity_ev": 10.143}
{"substituent": "hydroxymethyl", "molecule": "C=Cc1ccc2ccc(CO)cc2n1", "product": "C=Cc1ccc2ccc(CO)cc2[nH+]1", "proton_affinity_ev": 10.145}
{"substituent": "tert-butyl", "molecule": "C=Cc1ccc2ccc(C(C)(C)C)cc2n1", "product": "C=Cc1ccc2ccc(C(C)(C)C)cc2[nH+]1", "proton_affinity_ev": 10.160}
{"substituent": "cyclopropyl", "molecule": "C=Cc1ccc2ccc(C3CC3)cc2n1", "product": "C=Cc1ccc2ccc(C3CC3)cc2[nH+]1", "proton_affinity_ev": 10.173}
{"substituent": "aminomethyl", "molecule": "C=Cc1ccc2ccc(CN)cc2n1", "product": "C=Cc1ccc2ccc(CN)cc2[nH+]1", "proton_affinity_ev": 10.174}
{"substituent": "acetamido", "molecule": "C=Cc1ccc2ccc(NC(C)=O)cc2n1", "product": "C=Cc1ccc2ccc(NC(C)=O)cc2[nH+]1", "proton_affinity_ev": 10.250}
{"substituent": "amino", "molecule": "C=Cc1ccc2ccc(N)cc2n1", "product": "C=Cc1ccc2ccc(N)cc2[nH+]1", "proton_affinity_ev": 10.305}
{"substituent": "dimethylamino", "molecule": "C=Cc1ccc2ccc(N(C)C)cc2n1", "product": "C=Cc1ccc2ccc(N(C)C)cc2[nH+]1", "proton_affinity_ev": 10.453}